Enthalpies of isomers (computed, gas phase, 298.15 K):

**C10H10N2O (±0.2 kcal/mol)**

isomer	relative enthalpy (kcal/mol)
C/N=C(/CC#N)Oc1ccccc1	0.0
C/N=C(\CC#N)Oc1ccccc1	0.7

**C13H18N2O3S (±0.8 kcal/mol)**

isomer	relative enthalpy (kcal/mol)
CC(=O)[C@]1(C(=O)O)C[C@@H](CCc2ccsn2)CCN1	0.0
C[C@H](Nc1ccc2sncc2c1)[C@H](CO)COCO	26.5
CS(=O)(=O)[C@H](c1ccncn1)[C@]12CCOC[C@H]1CC2	46.8

**C7H11NO2 (±0.2 kcal/mol)**

isomer	relative enthalpy (kcal/mol)
C=CC[C@H]1O[C@@H]1NC(C)=O	0.0
C=CC[C@H]1O[C@H]1NC(C)=O	0.4